Computed reaction enthalpies from bond strengths (isolated molecules, 298.15 K, bond dissociation enthalpies in kcal/mol, ±0.6 kcal/mol)

COc1ccc(N(C(=O)O)N(C)C)cc1 + S → COc1ccc(S)cc1 + CN(C)NC(=O)O; broken C-N in COc1ccc(N(C(=O)O)N(C)C)cc1 80.7, S-H in S 90.9; formed C-S in COc1ccc(S)cc1 88.2, N-H in CN(C)NC(=O)O 84.3; ΔH 171.6 - 172.5 = -0.9 kcal/mol